# Calculated geometry (gas phase, Å, at the energy minimum)

## COC(=O)[C@@H]1CNC[C@H](S(N)(=O)=O)[C@@H]1NC[C@@H]1C[C@@H]1C=O, C12H21N3O5S

42
COC(=O)[C@@H]1CNC[C@H](S(N)(=O)=O)[C@@H]1NC[C@@H]1C[C@@H]1C=O
H 2.920 -2.149 -2.103
C -1.483 3.088 -0.573
N -0.122 0.099 -0.737
C -0.497 1.003 3.786
C 0.475 -0.958 0.074
H -1.027 0.379 4.497
N 0.968 -4.072 -2.452
H -0.288 -1.481 0.661
H 0.248 1.613 4.290
C 2.404 -1.380 -1.531
H 0.575 -4.955 -2.156
C -3.573 2.422 0.798
C 1.210 -1.994 -0.786
H -1.189 1.638 3.243
O -0.174 -1.943 -3.007
S 0.076 -2.809 -1.891
C 2.699 0.223 0.253
C -2.941 2.681 -0.508
O -2.977 2.181 1.827
H -0.970 3.139 0.378
H 2.324 1.042 -0.357
H -1.922 1.585 -2.112
C 1.531 -0.367 1.040
H -2.182 -0.279 -0.357
H 1.882 -1.183 1.679
O 1.071 1.857 1.856
H 3.443 0.633 0.933
H -1.223 3.844 -1.297
C -1.437 0.523 -0.263
H 2.044 -0.625 -2.231
H -0.206 -0.198 -1.700
H 3.810 -1.459 -0.066
H 1.089 -4.016 -3.452
H -1.372 0.777 0.793
C -1.864 1.735 -1.041
C 0.911 0.666 1.947
O 0.148 0.086 2.886
H -4.676 2.451 0.799
O -1.000 -3.337 -1.113
N 3.345 -0.751 -0.621
H 1.563 -2.796 -0.133
H -3.612 3.083 -1.254

Rotational constants (GHz): 0.400, 0.204, 0.167

## C=C[C@@H](C#N)S/C=C/CCO, C8H11NOS

22
C=C[C@@H](C#N)S/C=C/CCO
C -2.272 -1.051 1.316
N -2.354 0.998 2.943
H 0.864 2.075 -2.543
O 2.427 0.022 -2.589
S -2.438 -0.462 -0.414
H -0.028 -0.645 2.896
H -0.164 -0.251 -2.126
C 2.323 0.932 -1.502
H 2.435 0.410 -0.548
H -0.992 -2.759 0.884
C -2.345 0.082 2.236
C -0.009 -1.539 2.287
H 3.094 1.704 -1.569
H -1.094 1.461 0.248
H 0.866 -2.170 2.344
C -1.027 -1.868 1.497
H 3.281 -0.408 -2.546
H -3.159 -1.671 1.461
C -0.148 0.573 -1.424
H 0.872 2.339 -0.799
C 0.951 1.577 -1.575
C -1.084 0.653 -0.477

Rotational constants (GHz): 1.450, 0.474, 0.447

## C=C[C@@H](C#N)S/C=C\CCO, C8H11NOS

22
C=C[C@@H](C#N)S/C=C\CCO
H 2.291 -0.855 -0.322
H 1.759 1.248 2.055
C 0.372 -0.450 0.334
H 3.663 1.408 0.733
C 2.747 1.977 0.551
H 3.030 2.984 0.251
H -2.507 0.069 -1.749
C -2.356 -0.408 0.372
H -3.209 0.216 0.644
H 1.040 1.919 -0.737
H 0.187 -1.482 0.606
C 1.544 -0.079 -0.196
N -2.296 -2.518 1.920
C -2.361 -2.020 -1.554
H -2.273 -2.875 -0.897
C 1.932 1.317 -0.559
O 2.000 2.124 1.744
S -0.920 0.674 0.723
H 2.529 1.309 -1.473
C -2.343 -1.575 1.252
H -2.401 -2.203 -2.617
C -2.427 -0.779 -1.081

Rotational constants (GHz): 1.831, 0.497, 0.458

## O=C(c1nccs1)[C@@H](c1nc(F)no1)C(F)(F)NC/C=N/O, C10H8F3N5O3S

30
O=C(c1nccs1)[C@@H](c1nc(F)no1)C(F)(F)NC/C=N/O
N 1.599 4.253 -0.857
N 0.725 1.043 -0.296
C 1.068 -0.299 -0.135
O 0.994 5.478 -0.560
O -2.169 -0.214 0.131
H -0.231 -3.908 3.763
F 2.133 -0.695 -0.917
C -1.814 -2.430 3.984
C -0.080 -1.273 -0.425
N -0.558 -0.220 -2.656
H 1.309 6.043 -1.269
H 0.295 -2.267 -0.185
H 0.583 3.592 0.808
C -1.045 -0.816 -3.775
N -0.514 -2.646 2.091
C -0.494 -1.235 -1.851
C -1.312 -1.659 1.774
N -1.281 -2.091 -3.714
O -0.902 -2.381 -2.396
H -2.199 -2.604 4.974
F -1.265 -0.136 -4.861
C -1.288 -0.966 0.472
H 2.377 1.728 0.751
C 1.828 1.994 -0.152
H 2.519 1.974 -0.996
H 0.213 1.177 -1.160
S -2.454 -1.213 2.980
C 1.268 3.367 -0.005
C -0.798 -3.091 3.347
F 1.493 -0.507 1.137

Rotational constants (GHz): 0.268, 0.190, 0.136

## O=C(c1nccs1)[C@@H](c1nc(F)no1)C(F)(F)NC/C=N\O, C10H8F3N5O3S

30
O=C(c1nccs1)[C@@H](c1nc(F)no1)C(F)(F)NC/C=N\O
H -0.094 4.916 -0.918
C 0.672 -2.591 0.207
O -2.475 -0.061 1.329
C -1.306 0.252 3.036
F -2.171 0.962 -1.403
N 1.718 4.126 -0.792
O 2.406 2.943 -1.108
H 0.410 2.620 -2.722
H -1.163 3.067 -2.048
C -0.131 2.842 -1.799
C 0.621 -1.198 -0.274
C -0.780 -0.587 -0.332
H -0.791 -5.242 1.216
F -0.939 0.507 4.259
N -0.115 1.704 -0.876
C 1.318 -4.765 0.970
H -1.476 -1.341 -0.699
O 1.624 -0.593 -0.575
C -0.031 -4.533 0.934
N -2.557 0.269 2.689
H 0.837 1.417 -0.678
N -0.393 -3.293 0.498
F -0.532 0.130 -2.538
N -0.397 -0.047 2.074
H 1.829 -5.662 1.274
C -0.866 0.604 -1.285
H 3.296 3.129 -0.800
C -1.182 -0.221 1.055
C 0.494 4.036 -1.138
S 2.174 -3.389 0.444

Rotational constants (GHz): 0.324, 0.192, 0.158